Calculated positions (Å), a relaxed molecule. Atoms in the order of the SMILES, hydrogens last

12
C4H6ClN
C 1.755 0.129 -0.615
C 0.569 -0.134 -0.041
N 0.352 -1.229 0.805
C -0.597 0.687 -0.351
C -1.843 0.360 0.000
Cl -3.195 1.360 -0.374
H 2.630 -0.466 -0.398
H 1.846 0.929 -1.333
H 1.206 -1.687 1.079
H -0.199 -1.000 1.619
H -0.420 1.601 -0.901
H -2.106 -0.552 0.511

Bonds of each atom but hydrogen, with their lengths:
C1: C2 1.344, H7 1.080, H8 1.079
C2: C1 1.344, N3 1.401, C4 1.459
N3: C2 1.401, H9 1.007, H10 1.009
C4: C2 1.459, C5 1.335, H11 1.081
C5: C4 1.335, Cl6 1.723, H12 1.078
Cl6: C5 1.723

Double bonds: C1=C2, C4=C5

SMILES: C=C(N)/C=C/Cl